One bond to hydrogen stretched or pressed: computed positions (Å) and forces (kcal/mol/Å, ±0.2); atoms in the order of the SMILES, hydrogens last

molecule         bond    relaxed length (Å)  length (Å)  force on H, away from its neighbour (kcal/mol/Å)  energy above the relaxed shape (kcal/mol)
CSCC(=C=O)C(C)C  C1–H10  1.088               1.415       -105.8                                            23.4

**CSCC(=C=O)C(C)C**

atom x y z Fx Fy Fz
C1 1.347 -2.589 0.766 78.9 -36.2 -10.5
S2 0.767 -2.246 -0.902 5.0 -2.5 -0.4
C3 -0.794 -1.414 -0.489 -0.2 -0.2 2.5
C4 -0.612 -0.117 0.252 0.7 0.2 -1.3
C5 -1.108 -0.024 1.466 -1.3 0.3 2.5
O6 -1.558 0.051 2.541 0.7 -0.2 -1.6
C7 0.166 1.034 -0.354 -0.6 0.2 0.1
C8 0.260 2.217 0.599 0.1 0.0 0.0
C9 -0.444 1.463 -1.686 -0.6 -1.0 0.2
H10 2.624 -3.186 0.647 -95.5 44.5 9.5
H11 1.435 -1.667 1.337 6.4 -1.8 -0.2
H12 0.677 -3.278 1.275 5.4 -3.9 -0.1
H13 -1.420 -2.103 0.078 -0.1 0.3 -0.3
H14 -1.280 -1.246 -1.450 0.2 -0.2 -0.4
H15 1.176 0.662 -0.550 0.3 -0.2 -0.1
H16 0.851 3.015 0.153 0.2 0.1 0.0
H17 -0.732 2.619 0.816 -0.1 0.0 0.0
H18 0.728 1.937 1.543 0.0 0.0 0.0
H19 0.143 2.267 -2.127 0.4 0.4 -0.2
H20 -0.469 0.641 -2.401 0.0 0.4 0.2
H21 -1.463 1.823 -1.538 0.1 0.0 -0.1